Distorted molecules, calculated positions (Å), displacements from the relaxed shape (Å), forces (eV/Å, ±0.009) and work on the way back, half of force times distance (eV). Atoms in the order of the SMILES, hydrogens last

O=C(CCl)CC(=O)c1ccc([N+](=O)[O-])cc1

{"atoms": ["O", "C", "C", "Cl", "C", "C", "O", "C", "C", "C", "C", "N", "O", "O", "C", "C", "H", "H", "H", "H", "H", "H", "H", "H"],
 "positions": [[-0.43, 0.211, -4.457], [0.094, 0.648, -3.5], [0.614, 2.098, -3.571], [1.982, 2.169, -2.385], [0.24, -0.267, -2.185], [-0.495, 0.511, -0.962], [-1.338, 1.548, -1.175], [-0.361, 0.006, 0.273], [-0.913, 0.612, 1.423], [-0.865, 0.198, 2.736], [-0.02, -1.055, 2.912], [-0.066, -1.471, 4.27], [-0.558, -0.93, 5.092], [0.605, -2.519, 4.375], [0.508, -1.812, 1.957], [0.352, -1.241, 0.507], [-0.205, 2.716, -3.326], [1.06, 2.215, -4.482], [-0.293, -1.239, -2.315], [1.159, -0.486, -2.014], [-1.539, 1.548, 1.029], [-1.369, 0.61, 3.619], [1.186, -2.645, 2.194], [0.806, -1.773, -0.228]],
 "displacements": [[0.058, 0.052, -0.003], [0.047, 0.044, -0.033], [0.003, 0.087, -0.059], [0.001, -0.093, 0.018], [0.091, -0.072, 0.003], [0.042, 0.002, 0.072], [-0.111, 0.06, 0.05], [0.006, 0.055, -0.068], [0.047, -0.025, 0.019], [-0.032, 0.031, 0.036], [0.091, -0.055, 0.003], [-0.097, 0.036, -0.013], [-0.053, -0.06, -0.085], [-0.071, 0.014, -0.067], [0.023, -0.105, 0.079], [0.0, -0.021, -0.077], [-0.029, 0.015, -0.109], [0.116, -0.009, 0.04], [0.032, -0.076, 0.042], [-0.039, -0.123, -0.071], [-0.025, 0.009, -0.164], [-0.092, -0.067, 0.08], [0.152, -0.036, 0.099], [-0.007, -0.01, 0.0]],
 "forces": [[-1.13, -0.971, -2.033], [0.718, -0.271, 2.379], [0.454, -2.655, 3.002], [-0.33, 0.645, -0.1], [-7.417, 3.211, -0.982], [-3.414, 4.906, -6.58], [4.174, -4.681, 0.325], [2.536, -5.25, 6.131], [-2.729, 3.507, -0.71], [2.096, -2.654, -1.482], [-4.112, 4.593, 0.252], [6.928, -7.379, -7.07], [-5.407, 5.811, 8.148], [-0.085, -0.568, 1.215], [0.978, 1.178, -4.91], [-1.477, 1.773, 5.091], [-0.478, 1.071, 0.345], [0.681, 0.614, -2.368], [0.035, 0.942, -0.302], [6.002, -0.946, 1.412], [1.278, -1.868, 1.565], [0.359, 0.008, -0.806], [-0.811, 0.383, -0.424], [1.147, -1.397, -2.097]],
 "work": [[0.055], [0.028], [0.203], [0.031], [0.455], [0.304], [0.364], [0.345], [0.115], [0.101], [0.313], [0.423], [0.377], [0.042], [0.245], [0.215], [0.004], [0.011], [0.042], [0.109], [0.153], [0.049], [0.09], [-0.003]]}

Sum of the work: 4.069 eV. Energy above the relaxed shape: 4.097 eV

C/C=N\CCC(C)=O

{"atoms": ["C", "C", "N", "C", "C", "C", "C", "O", "H", "H", "H", "H", "H", "H", "H", "H", "H", "H", "H"],
 "positions": [[-2.06, 1.705, 0.213], [-1.898, 0.647, -0.809], [-1.384, -0.5, -0.742], [-0.828, -0.87, 0.613], [0.641, -1.289, 0.408], [1.52, -0.086, 0.118], [2.785, -0.385, -0.608], [1.201, 1.018, 0.422], [-2.709, 1.432, 1.021], [-2.502, 2.653, -0.202], [-1.116, 1.979, 0.683], [-2.322, 0.907, -1.792], [-0.893, -0.124, 1.36], [-1.421, -1.761, 0.945], [0.989, -1.791, 1.251], [0.701, -1.998, -0.48], [3.436, 0.436, -0.631], [3.319, -1.265, -0.167], [2.585, -0.706, -1.695]],
 "displacements": [[0.004, -0.029, -0.027], [0.028, -0.02, 0.003], [0.016, -0.014, -0.046], [0.012, 0.015, 0.027], [0.034, 0.003, 0.032], [0.011, 0.024, 0.031], [-0.018, 0.025, 0.01], [-0.007, 0.001, 0.004], [0.002, 0.03, -0.032], [-0.003, 0.022, -0.01], [-0.026, -0.001, 0.023], [-0.005, 0.006, 0.008], [0.001, -0.01, 0.005], [-0.016, -0.008, 0.016], [-0.015, -0.01, -0.02], [0.021, 0.014, -0.039], [-0.013, -0.026, -0.026], [0.016, -0.003, -0.009], [0.003, -0.02, -0.045]],
 "forces": [[-0.01, 1.777, 0.203], [-0.959, 0.83, -1.458], [0.852, -0.714, 1.823], [-0.119, -1.961, -1.735], [-1.433, 0.329, -2.415], [0.126, -1.964, -0.586], [0.18, -2.367, -1.441], [-0.451, 1.857, 0.582], [-0.471, -0.456, 0.425], [0.486, -1.056, 0.11], [0.141, -0.079, -0.141], [0.215, -0.135, 0.24], [-0.138, 0.923, 0.611], [0.533, 0.7, -0.238], [0.799, -0.904, 1.499], [-0.047, 0.787, 1.118], [0.814, 1.216, 0.037], [-0.511, 0.695, -0.209], [-0.005, 0.52, 1.575]],
 "work": [[0.029], [0.024], [0.03], [0.039], [0.063], [0.032], [0.038], [-0.004], [0.014], [0.013], [0.003], [0.0], [0.003], [0.009], [0.016], [0.017], [0.022], [0.004], [0.041]]}

Sum of the work: 0.393 eV. Energy above the relaxed shape: 0.399 eV